Distorted molecules: computed positions (Å), displacements from the relaxed shape (Å), forces (eV/Å, ±0.009) and work on the way back, half of force times distance (eV); atoms in the order of the SMILES, hydrogens last

N#CCC[C@H](Br)C(N)=O

16
positions, displacements, forces, work
N 0.68 2.66 -1.84 0.05 0.04 -0.04 -4.79 -7.78 0.68 0.29
C -0.01 1.59 -1.75 0.03 -0.09 -0.03 5.04 9.00 -0.87 0.32
C -0.87 0.47 -1.61 -0.03 0.01 -0.03 2.97 -2.43 -0.04 0.06
C 0.06 -0.78 -1.09 0.05 -0.07 -0.01 -1.71 3.29 -0.02 0.16
C 0.67 -0.46 0.23 0.00 -0.03 -0.02 0.55 0.90 1.27 0.03
Br 1.87 -1.91 0.66 -0.06 -0.05 -0.02 0.58 -0.29 0.15 0.01
C -0.32 -0.37 1.41 0.01 -0.06 0.02 0.91 0.59 -2.03 0.03
N 0.21 0.11 2.54 0.02 0.00 -0.03 -0.10 0.13 2.51 0.04
O -1.50 -0.52 1.22 0.01 0.01 0.00 -1.35 -0.57 0.18 0.01
H -1.63 0.63 -0.95 0.02 -0.03 -0.07 -1.84 0.61 2.09 0.10
H -1.33 0.23 -2.52 -0.06 0.01 0.03 -0.24 -0.40 -1.31 0.01
H 0.81 -0.92 -1.80 0.02 0.02 0.01 0.99 -0.48 -1.03 0.00
H -0.58 -1.58 -0.96 0.05 0.00 0.02 -1.11 -1.78 -0.07 0.03
H 1.24 0.49 0.25 -0.05 0.02 0.05 -0.15 -0.81 -0.28 0.01
H 1.19 0.09 2.77 0.01 0.03 0.04 0.01 -0.17 -0.54 0.01
H -0.38 0.04 3.37 0.04 -0.05 0.00 0.22 0.19 -0.68 0.00

Sum of the work: 1.11 eV. Energy above the relaxed shape: 1.18 eV

FCCC=C=CC1CCC1

23
positions, displacements, forces, work
F -1.37 -3.08 3.16 0.13 0.00 -0.07 -5.38 -0.97 2.20 0.43
C -0.24 -2.78 2.63 -0.01 0.03 -0.09 4.50 -0.78 6.20 0.31
C -0.27 -2.93 1.29 0.00 -0.02 0.08 1.81 1.09 -7.94 0.33
C -1.16 -1.83 0.68 0.03 0.06 0.08 -0.78 1.72 -1.64 0.03
C -0.79 -0.85 -0.21 0.00 0.12 0.04 -1.49 -4.95 3.28 0.23
C -0.35 -0.06 -1.11 0.03 0.00 -0.02 0.47 2.83 -2.90 -0.04
C 0.15 1.34 -0.68 0.02 0.05 0.02 -2.73 -2.39 -3.23 0.12
C -0.50 2.64 -1.39 0.00 0.10 -0.03 -0.45 1.14 9.93 0.09
C 0.86 3.12 -1.37 -0.05 -0.06 0.01 3.00 6.48 -1.41 0.28
C 1.33 1.79 -1.40 -0.16 0.04 -0.14 5.81 0.01 9.40 1.12
H 0.46 -3.48 3.19 0.00 0.06 0.05 0.03 0.56 -1.08 0.01
H 0.03 -1.82 3.02 -0.01 -0.01 -0.03 0.32 0.78 -0.48 0.00
H -0.63 -3.92 0.87 -0.04 -0.01 -0.06 0.57 0.85 0.78 0.04
H 0.81 -2.69 0.92 0.06 0.07 0.09 -1.72 -0.78 0.27 0.07
H -2.24 -1.88 1.02 -0.01 0.04 0.12 1.34 0.28 -0.54 0.03
H -0.39 -0.23 -2.27 0.02 0.05 -0.11 0.00 0.06 2.51 0.14
H 0.15 1.37 0.36 0.04 -0.02 -0.03 0.37 0.47 1.90 0.03
H -1.29 3.10 -0.80 0.01 0.05 0.03 0.02 0.29 -0.55 0.00
H -0.73 2.30 -2.21 0.11 -0.01 0.16 -3.19 -3.11 -9.06 0.88
H 1.28 3.72 -2.34 0.09 -0.05 -0.09 -1.17 -0.54 2.47 0.15
H 1.07 3.65 -0.38 -0.02 -0.11 0.10 -0.02 -0.50 -1.75 0.06
H 1.65 1.48 -2.24 -0.02 0.16 0.00 1.34 -2.89 -6.19 0.24
H 2.41 1.63 -0.64 0.04 0.03 0.00 -2.65 0.34 -2.18 0.05

Sum of the work: 4.60 eV. Energy above the relaxed shape: 4.67 eV